Bonds broken and formed, computed (isolated molecules, 298.15 K, bond dissociation enthalpies in kcal/mol, from a machine-learned potential, ±0.5 kcal/mol)

C=CC(OC#N)C(N)=O + C → C=CC(OC#N)C(=O)NC + [H][H]: ΔH 17.5 kcal/mol
  broken: N-H in C=CC(OC#N)C(N)=O 115.7, C-H in C 104.7
  formed: N-C in C=CC(OC#N)C(=O)NC 98.8, H-H in [H][H] 104.1

Cc1cc(C)on1 + CCl → CC + Cc1cc(Cl)no1: ΔH 5.3 kcal/mol
  broken: C-C in Cc1cc(C)on1 109.6, C-Cl in CCl 83.6
  formed: C-C in CC 90.0, C-Cl in Cc1cc(Cl)no1 97.9